Calculated torsional energies of CC(=O)[C@@H]1CCN1 (isolated molecules, the rest relaxed at each angle, atoms numbered as in the SMILES, hydrogens last, machine-learned potential, ±0.004 eV):

C1-C2-C4-C5 angle (degrees)	relative energy (eV)
0	0.106
30	0.056
60	0.025
90	0.000
120	0.014
150	0.010
180	0.051
210	0.127
240	0.154
270	0.121
300	0.088
330	0.104